Isomers, computed (isolated molecules, 298.15 K, ±0.02 eV)

**C4H8O2Si**

isomer: enthalpy above the lowest of these (eV)
C=CC(=O)OC[SiH3]: 0.000
[SiH3][C@H]1C=CCOO1: 2.951

**C8H11NO2S2**

C[S@](=O)CC(=O)NCc1cccs1: 0.000
C[S@](=O)CN(C=O)Cc1cccs1: 0.576
C/N=C(/CS(C)(=O)=O)c1cccs1: 0.625
C/N=C(\Cc1cccs1)S(C)(=O)=O: 0.813
C[S@](=O)COC(=N)Cc1cccs1: 0.978
C=C[C@H](CC#N)S/C=C/S(C)(=O)=O: 1.506